A distorted molecule, calculated positions (Å) and forces (kJ/mol/Å, ±0.9). Atoms in the order of the SMILES, hydrogens last

C/N=C(/Cc1ccc(N)cc1)C(F)F

Energy above the relaxed shape: 35.0 kJ/mol

atom x y z Fx Fy Fz
C1 -1.820 -2.396 2.598 75.6 79.9 29.2
N2 -1.287 -1.037 2.403 -27.8 12.2 -10.2
C3 -1.417 -0.399 1.310 -81.2 -130.5 -46.3
C4 -0.912 0.971 1.129 24.7 115.2 58.7
C5 0.187 1.016 0.122 132.4 3.5 -150.3
C6 0.095 1.751 -1.090 -102.0 3.6 152.2
C7 1.101 1.763 -2.034 89.9 -96.6 81.5
C8 2.279 1.005 -1.819 -97.5 99.7 -60.9
N9 3.324 1.050 -2.765 -16.5 -50.3 115.8
C10 2.360 0.295 -0.617 275.2 -91.5 -163.9
C11 1.388 0.268 0.301 -282.0 76.0 134.4
C12 -2.095 -0.958 0.037 -10.2 -210.7 176.9
F13 -3.428 -1.179 0.276 30.3 14.8 -5.6
F14 -1.559 -2.226 -0.255 -41.7 157.0 -9.4
H15 -0.950 -3.039 2.636 4.5 -29.9 -0.6
H16 -2.283 -2.411 3.576 -5.8 0.3 15.7
H17 -2.514 -2.744 1.868 -38.2 -17.2 -55.1
H18 -1.726 1.647 0.810 20.8 -28.7 11.8
H19 -0.551 1.320 2.106 -14.4 -2.1 -21.2
H20 -0.806 2.379 -1.218 56.1 -42.1 -16.3
H21 0.969 2.343 -2.902 2.7 54.4 -95.2
H22 3.921 0.231 -2.703 -14.4 37.1 -37.5
H23 3.038 1.305 -3.693 3.7 -19.0 -7.1
H24 3.262 -0.331 -0.484 -48.4 41.6 10.5
H25 1.457 -0.308 1.211 26.8 -17.1 2.1
H26 -2.039 -0.306 -0.789 37.7 40.3 -109.2